Electron affinities of radicals (calculated, gas phase, 298.15 K, ±2 kJ/mol):

radical	anion	electron affinity (kJ/mol)
COC(=O)[C]1CC(C#N)OC1=O	COC(=O)[C-]1CC(C#N)OC1=O	300
COC(=O)C1C[C](C#N)OC1=O	COC(=O)C1C[C-](C#N)OC1=O	192
COC(=O)[C]1CC(C(=O)OC)C(=O)O1	COC(=O)[C-]1CC(C(=O)OC)C(=O)O1	184
COC(=O)[C]1CC(C(=O)OC)OC1=O	COC(=O)[C-]1CC(C(=O)OC)OC1=O	276